**Conformers, calculated (isolated molecules, atoms numbered as in the SMILES, hydrogens last, ±0.4 kJ/mol)**

N#Cc1ccc(-c2cc(CN)on2)cc1:

conformer: shape | energy above the lowest (kJ/mol)
- 1: C5-C6-C7-C8 -6°; C8-C9-C10-N11 114°; C9-C10-N11-H21 61° | 0.0
- 2: C5-C6-C7-C8 4°; C8-C9-C10-N11 -15°; C9-C10-N11-H21 168° | 0.3

CS(=O)(=O)c1ccc(C(=O)O)s1:

- 1: C1-S2-C5-C6 92°; C7-C8-C9-O10 -1°; C8-C9-O11-H18 -180° | 0.0
- 2: C1-S2-C5-C6 -95°; C7-C8-C9-O10 -180°; C8-C9-O11-H18 -180° | 0.3
- 3: C1-S2-C5-C6 0°; C7-C8-C9-O10 1°; C8-C9-O11-H18 -180° | 16.2
- 4: C1-S2-C5-C6 100°; C7-C8-C9-O10 -171°; C8-C9-O11-H18 5° | 25.3
- 5: C1-S2-C5-C6 90°; C7-C8-C9-O10 -9°; C8-C9-O11-H18 -5° | 27.1

CC(C)/C=C/[C@@H]1C[C@H]1CCl:

- 1: C1-C2-C4-C5 -119°; C4-C5-C6-C7 -147°; C7-C8-C9-Cl10 -83° | 0.0
- 2: C1-C2-C4-C5 -118°; C4-C5-C6-C7 -22°; C7-C8-C9-Cl10 151° | 2.8
- 3: C1-C2-C4-C5 119°; C4-C5-C6-C7 100°; C7-C8-C9-Cl10 153° | 3.8
- 4: C1-C2-C4-C5 -2°; C4-C5-C6-C7 -23°; C7-C8-C9-Cl10 151° | 4.4
- 5: C1-C2-C4-C5 0°; C4-C5-C6-C7 21°; C7-C8-C9-Cl10 -82° | 8.0